Tautomeric equilibria, computed (gas phase, 298.15 K, machine-learned potential, ±0.02 eV)

tautomer A: tautomer B, ΔH (A to B) (eV), ΔG (A to B) (eV), B at equilibrium (%)
COC1CSC(=C(O)O)N1: COC1CSC(C(=O)O)N1, -0.972, -0.980, >99
C=CC([SiH3])OC(O)=Cc1ccc(Cl)cc1: C=CC([SiH3])OC(=O)Cc1ccc(Cl)cc1, -1.033, -1.038, >99
OCC(CO)=C(O)O: O=C(O)C(CO)CO, -1.074, -1.016, >99